# Heats of reaction (computed, gas phase, 298.15 K, ±3 kJ/mol)

reaction: type; heat of reaction (kJ/mol); Gibbs energy of reaction (kJ/mol)
CC(=O)OC(O)(O)CC1CC1 + ClCl → CC(=O)OC(O)(O)C(Cl)C1CC1 + Cl: chlorination of a saturated carbon; -113.5; -110.5
CC(=O)OC(O)(O)CC1CC1 → CC(=O)OC(O)=CC1CC1 + O: loss of water; 95.1; 44.0
CC(C)(C)C1CC(C=O)C(=O)O1 + CO → COC(O)C1CC(C(C)(C)C)OC1=O: addition of methanol to the carbonyl group; -66.5; -9.3
CC(C)(C)C1CC(C=O)C(=O)O1 + C#N → CC(C)(C)C1CC(C(O)C#N)C(=O)O1: addition of hydrogen cyanide to the carbonyl group; -67.7; -17.6
NCCn1nnc2c1N(C=NO)C(C(F)(F)F)C2 + C → CCn1nnc2c1N(C=NO)C(C(F)(F)F)C2 + CN: exchange of groups with methane; 21.8; 12.6
NCCn1nnc2c1N(C=NO)C(C(F)(F)F)C2 + [H][H] → NCCn1nnc2c1N(CNO)C(C(F)(F)F)C2: hydrogenation of the C=N bond; -66.1; -26.6